**Computed isomers (gas phase, 298.15 K)**

**C7H16N2O (±0.009 eV)**

isomer: ΔH relative to the lowest isomer listed (eV)
- CC[C@@H]1CN(CN)C[C@@H]1O: 0.000
- CC[C@@H]1CN(CN)C[C@H]1O: 0.019

**C7H11N3O3 (±0.02 eV)**

- NC(=O)[C@@H]1CCN(C(N)=O)C(=O)C1: 0.000
- CC(=O)N[C@@H]1CC(=O)N(C(N)=O)C1: 0.035
- CN(C)[C@@H]1C(=O)NC(=O)[C@H]1C(N)=O: 0.878
- CC(=O)N[C@@H]1NC(=O)[C@H]1NC(C)=O: 1.162
- CC(=O)NN1C[C@@H](C(N)=O)CC1=O: 1.262
- CC(=O)N[C@@H]1C[C@H](C=O)N1C(N)=O: 1.543
- CC(=O)Nc1nnc(CCCO)o1: 2.344
- COC(=O)n1cnnc1CCCO: 2.375
- CCN(C)c1nnc(C(=O)OC)o1: 2.998
- C=C[C@@H](O)COCOc1ncn[nH]1: 3.671
- CC(C)[C@@](O)(c1c[nH]cn1)[N+](=O)[O-]: 4.272
- CC(=O)N[C@@]1(/C=N/O)C[C@@H]1/C=N/O: 5.599

**C14H12F3N3OS (±0.04 eV)**

- C[C@@H](CC(F)(F)F)c1cc(Oc2cscn2)cc2[nH]cnc12: 0.000
- Cc1ccc(C#N)c(CSc2ccc(C(F)(F)F)[nH]2)c1NO: 1.898

**C11H13NS (±0.01 eV)**

- C#CC/C=C/N(C)Cc1cccs1: 0.000
- C#CC/C=C\N(C)Cc1cccs1: 0.192

**C12H11FN2 (±0.011 eV)**

- C=C[C@@H](N/C=C\C#N)c1ccc(F)cc1: 0.000
- C=C[C@@H](N/C=C/C#N)c1ccc(F)cc1: 0.032

**C6H9ClN6OS (±0.011 eV)**

- O/N=C(\Cl)[C@@H]1CC[C@H](Nc2nnn[nH]2)S1: 0.000
- O/N=C(\Cl)[C@@H]1CC[C@@H](Nc2nnn[nH]2)S1: 0.137
- O/N=C(/Cl)[C@@H]1CC[C@H](Nc2nnn[nH]2)S1: 0.217
- O/N=C(/Cl)[C@@H]1CC[C@@H](Nc2nnn[nH]2)S1: 0.261

**C6H10F2NP (±0.02 eV)**

- CP(C)[C@@H](C#N)CC(F)F: 0.000
- CP(C)C[C@@H](C#N)C(F)F: 0.194

**C12H16N2 (±0.01 eV)**

- C=CNC[C@@H]1Cc2ccncc2[C@H]1C: 0.000
- C=CNC[C@@H]1Cc2ccncc2[C@@H]1C: 0.028